Computed positions (Å), relaxed molecules. Atoms in no particular order

{"atoms": ["C", "C", "C", "Cl", "H", "H", "C", "N", "C", "C", "H", "H", "C"],
 "positions": [[-2.358, 0.157, 0.848], [-1.008, 0.092, 0.368], [0.83, -1.183, -0.481], [1.504, -2.698, -0.962], [-1.069, -2.039, 0.042], [1.659, 2.082, -0.243], [1.605, -0.033, -0.565], [-3.448, 0.214, 1.235], [1.06, 1.185, -0.177], [-0.243, 1.257, 0.29], [2.619, -0.098, -0.93], [-0.674, 2.201, 0.592], [-0.476, -1.138, -0.018]]}

Bonds of each atom but hydrogen, with their lengths:
C1: C2 1.434, N8 1.158
C2: C1 1.434, C10 1.396, C13 1.395
C3: Cl4 1.727, C7 1.389, C13 1.386
Cl4: C3 1.727
C7: C3 1.389, C9 1.390, H11 1.080
N8: C1 1.158
C9: H6 1.081, C7 1.390, C10 1.386
C10: C2 1.396, C9 1.386, H12 1.081
C13: C2 1.395, C3 1.386, H5 1.080

Triple bond: C1#N8
Aromatic bonds: C2:C10, C2:C13, C3:C7, C3:C13, C7:C9, C9:C10

SMILES: N#Cc1cccc(Cl)c1

Atoms in the order of the SMILES: N8, C1, C2, C10, C9, C7, C3, Cl4, C13

---

{"atoms": ["H", "H", "H", "C", "O", "O", "H", "H", "C", "C", "H", "C", "O", "O", "C", "H", "C", "C", "H"],
 "positions": [[1.969, 1.104, 0.098], [1.195, -1.297, 0.581], [1.362, 2.486, -0.836], [0.177, -1.413, 0.227], [0.483, 1.294, 2.124], [0.522, -1.053, -2.898], [-1.572, -2.581, 0.294], [-1.749, 1.144, 2.581], [1.229, 1.429, -0.63], [-0.388, 1.181, 1.303], [-0.152, -3.183, 1.312], [0.547, -0.315, -1.961], [-1.693, 1.112, 1.617], [1.42, 0.717, -1.862], [-0.338, -0.364, -0.715], [-0.914, 1.708, -0.68], [-0.556, -2.446, 0.634], [-0.183, 1.073, -0.181], [-1.358, -0.597, -1.008]]}

Bonds of each atom but hydrogen, with their lengths:
C4: H2 1.084, C15 1.501, C17 1.330
O5: C10 1.202
O6: C12 1.193
C9: H1 1.088, H3 1.085, O14 1.436, C18 1.524
C10: O5 1.202, O13 1.344, C18 1.502
C12: O6 1.193, O14 1.355, C15 1.529
O13: H8 0.966, C10 1.344
O14: C9 1.436, C12 1.355
C15: C4 1.501, C12 1.529, C18 1.541, H19 1.087
C17: C4 1.330, H7 1.080, H11 1.080
C18: C9 1.524, C10 1.502, C15 1.541, H16 1.089

Double bonds: C4=C17, O5=C10, O6=C12

SMILES: C=C[C@@H]1C(=O)OC[C@@H]1C(=O)O

Atoms in the order of the SMILES: C17, C4, C15, C12, O6, O14, C9, C18, C10, O5, O13